Reaction thermochemistry, calculated (isolated molecules, 298.15 K, ±3 kJ/mol)

| reaction | type | ΔH (kJ/mol) |
| --- | --- | --- |
| ClC1CC1N1CCC(Br)CC1 + Cl (hydrogen chloride) = BrC1CCN(C2CC2)CC1 + ClCl (chlorine) | reverse of the chlorination of a saturated carbon | 116.8 |
| CCCN1CCC(Br)CC1 = BrC1CCN(C2CC2)CC1 + [H][H] (hydrogen) | reverse of the opening of the three-membered ring with hydrogen | 143.4 |
| CC(C)(C)C (neopentane) + CC(O)=CN(C)C = CN(C)C=C(O)CC(C)(C)C + C (methane) | reverse of the exchange of groups with methane | -5.8 |
| CN(C)C(Br)C(O)(Br)CC(C)(C)C = CN(C)C=C(O)CC(C)(C)C + BrBr (bromine) | reverse of the addition of bromine to the C=C bond | 97.7 |
| CS(=O)(=O)c1cccc(C(Cl)CC(F)(F)F)c1 + Cl (hydrogen chloride) = CS(=O)(=O)c1cccc(CCC(F)(F)F)c1 + ClCl (chlorine) | reverse of the chlorination of a saturated carbon | 112.0 |
| CS(=O)(=O)c1ccc([N+](=O)[O-])c(CCC(F)(F)F)c1 + O (water) = CS(=O)(=O)c1cccc(CCC(F)(F)F)c1 + O[N+](=O)[O-] (nitric acid) | reverse of the nitration of the aromatic ring with nitric acid | 109.1 |